One bond to hydrogen stretched or pressed, calculated positions (Å) and forces (eV/Å, ±0.009). Atoms in the order of the SMILES, hydrogens last

molecule                            bond    relaxed length (Å)  length (Å)  force on H, away from its neighbour (eV/Å)  energy above the relaxed shape (eV)
C=C[C@@H]([SiH3])N/C=C/c1ccc(C)cc1  C9–H25  1.082               1.406       -4.690                                      1.027
C=CCC(=O)CC(=O)[Si](C)(C)C          C3–H17  1.092               1.311       -3.871                                      0.519

C=C[C@@H]([SiH3])N/C=C/c1ccc(C)cc1:

atom x y z Fx Fy Fz
C1 -0.906 2.178 2.775 0.028 -0.002 -0.010
C2 0.402 2.374 2.619 -0.021 0.007 0.013
C3 1.441 1.287 2.554 -0.002 -0.012 -0.015
Si4 2.579 1.354 4.064 0.001 -0.008 -0.006
N5 0.940 -0.067 2.447 -0.006 0.012 0.025
C6 0.364 -0.538 1.280 0.001 0.001 -0.032
C7 0.317 0.102 0.099 0.021 -0.037 0.049
C8 -0.205 -0.486 -1.136 0.093 0.438 0.200
C9 -0.591 0.353 -2.184 0.346 3.905 0.383
C10 -1.101 -0.161 -3.371 -0.024 0.386 -0.057
C11 -1.247 -1.533 -3.556 0.040 -0.038 0.065
C12 -1.811 -2.097 -4.831 0.021 0.023 0.004
C13 -0.851 -2.375 -2.514 -0.013 -0.045 -0.004
C14 -0.333 -1.867 -1.333 -0.046 0.022 -0.134
H15 -1.325 1.182 2.818 -0.006 -0.003 0.001
H16 -1.589 3.012 2.839 -0.005 0.004 0.001
H17 0.787 3.387 2.560 0.001 -0.003 -0.002
H18 2.083 1.469 1.685 0.003 -0.002 0.002
H19 3.796 0.559 3.821 -0.003 0.000 0.002
H20 1.834 0.782 5.206 0.000 -0.001 0.002
H21 2.944 2.751 4.365 -0.001 0.008 0.003
H22 0.557 -0.455 3.293 0.001 -0.001 -0.005
H23 -0.037 -1.540 1.377 0.000 -0.008 0.004
H24 0.647 1.131 0.038 -0.017 -0.011 -0.029
H25 -0.464 1.745 -2.028 -0.411 -4.645 -0.504
H26 -1.390 0.516 -4.164 0.005 -0.018 0.005
H27 -1.855 -1.336 -5.608 0.003 -0.005 0.004
H28 -2.822 -2.476 -4.677 -0.017 -0.005 0.007
H29 -1.203 -2.924 -5.197 -0.005 0.016 0.008
H30 -0.933 -3.447 -2.639 0.002 0.008 0.000
H31 -0.001 -2.553 -0.566 0.010 0.013 0.022

C=CCC(=O)CC(=O)[Si](C)(C)C:

atom x y z Fx Fy Fz
C1 -0.958 1.213 -3.862 0.039 0.020 -0.041
C2 -0.212 0.171 -3.503 -0.266 0.071 0.104
C3 -0.661 -0.862 -2.522 -2.861 0.792 1.279
C4 0.316 -1.082 -1.389 -0.213 0.047 0.123
O5 1.437 -0.621 -1.381 -0.018 0.008 -0.049
C6 -0.220 -1.861 -0.204 0.012 -0.031 -0.029
C7 -0.827 -0.824 0.748 -0.040 -0.001 -0.008
O8 -2.034 -0.647 0.740 0.026 0.004 0.013
Si9 0.280 0.295 1.866 -0.005 0.003 -0.005
C10 0.472 1.909 0.954 0.001 -0.008 0.018
C11 -0.674 0.516 3.448 0.000 0.012 0.002
C12 1.928 -0.528 2.142 0.001 0.018 -0.031
H13 -1.947 1.368 -3.450 0.010 -0.016 0.017
H14 -0.599 1.939 -4.577 0.004 -0.006 -0.002
H15 0.779 0.046 -3.917 0.032 -0.032 0.007
H16 -0.787 -1.837 -3.006 -0.190 0.039 0.068
H17 -1.828 -0.563 -2.004 3.454 -0.908 -1.495
H18 -1.004 -2.554 -0.505 0.006 0.015 0.003
H19 0.610 -2.377 0.276 0.007 0.003 0.008
H20 -0.503 2.340 0.723 -0.006 0.003 0.001
H21 1.021 2.627 1.566 -0.003 0.003 -0.002
H22 1.017 1.769 0.022 0.006 -0.005 -0.016
H23 -0.181 1.239 4.100 -0.006 -0.006 -0.004
H24 -0.763 -0.424 3.992 0.002 -0.005 0.005
H25 -1.680 0.876 3.232 0.009 0.001 0.000
H26 2.565 0.094 2.772 0.006 0.003 0.007
H27 2.439 -0.683 1.191 -0.007 0.002 0.016
H28 1.816 -1.493 2.637 0.001 -0.023 0.011